# Proton affinities (calculated, isolated molecules, 298.15 K, ±2 kJ/mol)

## C=CCC1OC1C1CC1

ion formed,atom,proton affinity (kJ/mol)
C=CCC1[OH+]C1C1CC1,O,857

## C=CCCOCC(C)C

ion formed,atom,proton affinity (kJ/mol)
C=CCC[OH+]CC(C)C,O,856